## Enthalpies of isomers, calculated (gas phase, 298.15 K)

### C11H19F3Si (±0.011 eV)

isomer,ΔH relative to the lowest isomer listed (eV)
C[Si](C)(C)/C=C/[C@@H]1CC[C@H](C(F)(F)F)C1,0.000
C[Si](C)(C)/C=C/[C@@H]1CC[C@@H](C(F)(F)F)C1,0.001
C[Si](C)(C)/C=C\[C@@H]1CC[C@@H](C(F)(F)F)C1,0.047
C[Si](C)(C)/C=C\[C@@H]1CC[C@H](C(F)(F)F)C1,0.059

### C8H18OSi (±0.009 eV)

isomer,ΔH relative to the lowest isomer listed (eV)
CCCO/C=C/[Si](C)(C)C,0.000
CCCO/C=C\[Si](C)(C)C,0.076

### C19H39N3SSi (±0.015 eV)

isomer,ΔH relative to the lowest isomer listed (eV)
CS[C@@H]1NCN[C@@H]2CC[C@@]21CC[C@@H]1CCCCC[C@@]1(N)[Si](C)(C)C,0.000
CS[C@@H]1NCN[C@@H]2CC[C@@]21CC[C@H]1CCCCC[C@]1(N)[Si](C)(C)C,0.109
CS[C@@H]1NCN[C@@H]2CC[C@@]21CC[C@@H]1CCCCC[C@]1(N)[Si](C)(C)C,0.114
CS[C@@H]1NCN[C@@H]2CC[C@@]21CC[C@H]1CCCCC[C@@]1(N)[Si](C)(C)C,0.232

### C18H34O2Si (±0.04 eV)

isomer,ΔH relative to the lowest isomer listed (eV)
C[C@@H]1CC[C@@H]2C[C@@](CC(=O)O)(C(C)(C)C[Si](C)(C)C)C[C@@H]21,0.000
C[C@@](CCO)(C(=O)C[Si](C)(C)C)[C@@]12CCCC[C@@H]1CCC2,0.840
CC[C@@H]1CC[C@H]2C[C@@]3(OC)[C@@H](C[Si](C)(C)C)OCC[C@@]23C1,2.106